Computed positions (Å), a relaxed molecule. Atoms in no particular order

Positions:
P1 0.141 -0.199 0.352
H2 -1.335 0.312 -2.999
H3 0.364 2.056 -1.389
H4 -0.021 2.283 -2.960
H5 -0.140 1.213 2.747
N6 -0.355 1.898 -2.087
H7 -1.914 0.550 -0.543
O8 1.038 0.958 0.440
H9 1.828 -2.133 1.746
H10 -1.353 0.130 3.482
O11 0.828 -1.579 0.013
H12 2.432 -2.805 0.214
C13 -1.119 -0.101 -0.911
H14 -1.789 1.140 2.088
H15 -1.529 -1.102 -1.043
O16 -0.601 -0.529 1.717
H17 2.753 -1.100 0.627
C18 -0.583 0.464 -2.226
H19 0.307 -0.103 -2.524
C20 2.041 -1.918 0.701
C21 -0.992 0.565 2.557

Bonds of each atom but hydrogen, with their lengths:
P1: O8 1.467, O11 1.578, C13 1.787, O16 1.588
N6: H3 1.014, H4 1.011, C18 1.459
O8: P1 1.467
O11: P1 1.578, C20 1.435
C13: P1 1.787, H7 1.091, H15 1.090, C18 1.528
O16: P1 1.588, C21 1.434
C18: H2 1.089, N6 1.459, C13 1.528, H19 1.097
C20: H9 1.088, O11 1.435, H12 1.085, H17 1.087
C21: H5 1.087, H10 1.084, H14 1.089, O16 1.434

Double bond: P1=O8

SMILES: COP(=O)(CCN)OC

Atoms in the order of the SMILES: C20, O11, P1, O8, C13, C18, N6, O16, C21